Isomers (computed, gas phase, 298.15 K)

C17H21N3O4 (±1.4 kJ/mol)

isomer: ΔH relative to the lowest isomer listed (kJ/mol)
- OC[C@@H]1CCOO[C@H](OC[C@H]2CNc3c2nnc2ccccc32)C1: 0.0
- OC[C@@H]1CCOO[C@H](OC[C@@H]2CNc3c2nnc2ccccc32)C1: 1.8
- OC[C@@H]1CCOO[C@@H](OC[C@@H]2CNc3c2nnc2ccccc32)C1: 7.1
- OC[C@@H]1CCOO[C@@H](OC[C@H]2CNc3c2nnc2ccccc32)C1: 14.5

C5H7ClO2 (±0.8 kJ/mol)

- C[C@@H]1C[C@@H](Cl)C(=O)O1: 0.0
- C[C@@H]1C[C@H](Cl)C(=O)O1: 2.9

C11H15NO (±2 kJ/mol)

- CCc1cccc(NC(C)=O)c1C: 0.0
- CC(=O)c1cc(C(C)C)cc(C)n1: 28.5
- CC(=O)c1cccc(C(C)(C)C)n1: 34.9
- CC(=O)c1cc(C(C)(C)C)ccn1: 42.2
- CC(=O)c1ccc(C(C)(C)C)nc1: 45.1
- CC(=O)c1ccnc(C(C)(C)C)c1: 46.1
- CC(=O)c1ccc(C(C)(C)C)cn1: 46.2
- CC(=O)c1cncc(C(C)(C)C)c1: 53.8
- CCc1cc(C=O)cc(C(C)C)n1: 59.6
- CC(=O)c1cnccc1C(C)(C)C: 80.3
- CC(=O)c1ccncc1C(C)(C)C: 84.5
- C=Cc1oc(C2CC2)cc1N(C)C: 300.1

C11H23FN2O2SSi (±1.2 kJ/mol)

- C[C@@H]1C[C@](F)([Si](C)(C)C)C[C@H]1SCNNC(=O)O: 0.0
- C[C@@H]1C[C@@](F)([Si](C)(C)C)C[C@H]1SCNNC(=O)O: 1.9
- C[C@@H]1C[C@](F)([Si](C)(C)C)C[C@@H]1SCNNC(=O)O: 7.9
- C[C@@H]1C[C@@](F)([Si](C)(C)C)C[C@@H]1SCNNC(=O)O: 8.8

C10H10ClNO (±1 kJ/mol)

- ClC/N=C/C=C/Oc1ccccc1: 0.0
- ClC/N=C/C=C\Oc1ccccc1: 0.9
- ClC/N=C\C=C\Oc1ccccc1: 7.3
- ClC/N=C\C=C/Oc1ccccc1: 11.9

C6H11N3O (±1.9 kJ/mol)

- COCCc1nc(C)n[nH]1: 0.0
- C[C@@H](CCO)c1nnc[nH]1: 0.9
- CC(C)c1[nH]nnc1CO: 53.1
- CCc1[nH]cnc1NOC: 145.1

C15H23N3O2Si (±1.3 kJ/mol)

- CC(=O)N[C@@]1(/N=C/c2ccccc2)OCCN1[Si](C)(C)C: 0.0
- CC(=O)N[C@@]1(/N=C\c2ccccc2)OCCN1[Si](C)(C)C: 30.8

C10H11NO (±2 kJ/mol)

- C=Cc1cccc(NC(C)=O)c1: 0.0
- C=Cc1cccc(C(=O)NC)c1: 11.2
- CC(=O)/C=C/c1cccc(N)c1: 25.4
- N#CC[C@@H](CO)c1ccccc1: 34.0
- C=CCC(=O)c1cccc(N)c1: 50.3
- C=Cc1cccc(C(=O)CN)c1: 60.4
- Nc1cccc(/C=C/CC=O)c1: 65.0
- CO[C@@H](CC#N)c1ccccc1: 68.8
- NCc1cccc(/C=C/C=O)c1: 71.5
- NC/C=C/c1cccc(C=O)c1: 75.7
- COC[C@@H](C#N)c1ccccc1: 83.8
- Nc1cccc(/C=C/[C@@H]2CO2)c1: 157.0